Calculated forces (eV/Å, ±0.009) and positions (Å), distorted molecules. Atoms in the order of the SMILES, hydrogens last

C=C[C@H](CCl)S/C=C\C#N:

Energy above the relaxed shape: 0.278 eV

atom	Fx (eV/Å)	Fy (eV/Å)	Fz (eV/Å)	x (Å)	y (Å)	z (Å)
C1	-0.006	0.048	0.036	0.102	1.131	2.214
C2	-0.429	0.079	0.144	0.690	1.067	1.021
C3	-0.674	0.702	0.455	0.998	-0.214	0.326
C4	0.840	-4.243	-2.002	2.438	-0.233	-0.040
Cl5	0.185	0.267	0.511	3.515	-0.380	1.332
S6	0.144	-0.027	-0.019	0.054	-0.361	-1.242
C7	0.023	0.013	0.025	-1.562	-0.310	-0.621
C8	0.004	-0.001	-0.009	-2.657	-0.549	-1.361
C9	0.000	-0.006	-0.028	-2.584	-0.895	-2.742
N10	0.001	0.006	0.026	-2.518	-1.175	-3.865
H11	-0.008	0.006	-0.007	-0.166	0.232	2.755
H12	0.020	-0.007	0.019	-0.108	2.079	2.686
H13	0.004	-0.027	-0.004	0.960	1.974	0.491
H14	0.108	-0.015	-0.019	0.740	-1.065	0.954
H15	-0.381	2.052	1.183	2.630	-1.234	-0.663
H16	0.176	1.148	-0.330	2.755	0.536	-0.691
H17	-0.003	0.005	0.014	-1.666	-0.038	0.421
H18	-0.003	-0.001	0.006	-3.639	-0.475	-0.919

CC(C)(C)/C(CCc1ccccc1)=N/O:

Energy above the relaxed shape: 2.821 eV

atom	Fx (eV/Å)	Fy (eV/Å)	Fz (eV/Å)	x (Å)	y (Å)	z (Å)
C1	-0.077	-1.404	2.026	-1.688	-0.278	-0.296
C2	-2.232	2.181	-0.982	-0.985	-1.379	0.673
C3	3.005	-1.122	-1.708	-1.413	-2.765	0.237
C4	-1.143	-10.820	-3.865	-1.569	-1.077	2.073
C5	-1.718	-1.145	4.624	0.514	-1.245	0.583
C6	-0.119	5.062	-3.922	1.198	-1.396	-0.633
C7	2.023	-5.150	-2.039	2.031	0.092	-0.989
C8	-3.575	1.719	-3.220	1.295	1.271	-0.914
C9	0.268	1.700	2.501	1.102	1.940	0.235
C10	-0.077	0.237	0.260	0.273	3.072	0.304
C11	1.805	-2.631	-0.257	-0.438	3.584	-0.766
C12	0.069	-2.030	-2.645	-0.281	2.894	-1.951
C13	1.264	0.659	1.860	0.498	1.705	-2.080
N14	0.337	0.765	-2.218	1.049	-1.258	1.788
O15	-0.046	-0.292	-0.031	2.459	-1.150	1.634
H16	0.320	-0.057	-1.246	-1.397	-0.405	-1.300
H17	0.591	0.091	-0.059	-2.785	-0.413	-0.211
H18	-0.025	0.231	-0.058	-1.413	0.707	0.058
H19	-0.291	0.365	1.041	-1.012	-2.966	-0.812
H20	-1.330	-0.231	0.616	-2.448	-2.882	0.081
H21	-1.160	0.840	-0.228	-0.877	-3.571	0.829
H22	2.826	8.712	4.073	-1.305	-0.292	2.452
H23	0.022	0.880	0.281	-1.201	-1.952	2.657
H24	-0.965	0.449	-0.421	-2.616	-1.271	2.103
H25	2.018	-2.022	0.090	1.928	-2.102	-0.661
H26	0.128	-0.538	1.068	0.563	-1.422	-1.551
H27	-0.832	0.304	1.517	2.471	-0.098	-2.043
H28	0.741	0.256	0.742	2.858	0.037	-0.331
H29	-0.542	0.012	-0.856	1.669	1.677	1.158
H30	0.021	0.229	0.835	0.187	3.587	1.228
H31	-1.208	1.883	0.423	-1.093	4.372	-0.740
H32	0.269	0.076	0.718	-0.824	3.182	-2.871
H33	-0.529	0.825	0.640	0.669	1.120	-3.011
H34	0.157	-0.035	0.440	2.762	-1.202	2.534

O=[N+]([O-])C/C=C/CP(=O)(O)O:

Energy above the relaxed shape: 0.570 eV

atom	Fx (eV/Å)	Fy (eV/Å)	Fz (eV/Å)	x (Å)	y (Å)	z (Å)
O1	0.009	-0.009	0.002	-3.295	-0.717	-2.004
N2	-0.034	0.019	-0.006	-2.281	-0.650	-1.339
O3	0.009	-0.009	-0.001	-1.241	-1.249	-1.585
C4	0.100	-0.022	-0.079	-2.330	0.272	-0.132
C5	0.297	-0.082	0.162	-1.146	0.066	0.735
C6	1.137	0.766	0.488	-0.086	0.874	0.692
C7	-4.979	-7.827	-2.349	1.279	0.653	1.386
P8	0.137	0.732	0.530	2.270	-0.342	0.180
O9	0.027	-0.111	-0.074	3.581	-0.734	0.674
O10	0.011	-0.017	-0.131	2.285	0.688	-1.040
O11	-0.081	0.227	0.234	1.410	-1.571	-0.307
H12	0.007	0.000	0.019	-3.283	0.047	0.336
H13	0.005	-0.010	0.006	-2.369	1.272	-0.559
H14	-0.028	-0.011	0.049	-1.123	-0.830	1.344
H15	-0.155	0.016	-0.092	-0.109	1.748	0.051
H16	3.028	5.140	1.892	1.757	1.431	1.672
H17	0.535	1.204	-0.596	1.079	-0.117	2.200
H18	0.010	-0.012	-0.035	3.103	0.614	-1.541
H19	-0.035	0.008	-0.018	0.563	-1.350	-0.726

N#CCCOCOCOc1ccccc1:

Energy above the relaxed shape: 0.667 eV

atom	Fx (eV/Å)	Fy (eV/Å)	Fz (eV/Å)	x (Å)	y (Å)	z (Å)
N1	0.381	0.263	-4.599	2.249	-0.103	-3.557
C2	-0.565	-0.217	5.202	2.175	-0.170	-2.441
C3	-2.117	0.073	-0.566	2.013	-0.216	-0.974
C4	1.361	0.180	-1.093	1.635	1.155	-0.387
O5	-0.607	0.448	0.344	1.528	0.977	0.995
C6	1.474	0.259	-0.942	0.843	2.067	1.596
O7	-0.238	-0.061	0.502	-0.487	2.149	1.214
C8	-0.871	0.473	-0.907	-1.345	1.364	2.014
O9	-0.015	0.370	1.454	-1.045	-0.003	1.954
C10	-0.199	-0.858	-2.784	-1.172	-0.671	0.808
C11	0.875	-0.508	1.286	-1.615	-0.095	-0.410
C12	-0.589	-0.808	0.027	-1.606	-0.862	-1.581
C13	1.074	-0.173	3.154	-1.295	-2.202	-1.576
C14	-0.429	-2.207	-4.196	-0.859	-2.761	-0.300
C15	-0.488	3.873	3.528	-0.777	-2.063	0.803
H16	0.655	0.727	-0.405	1.212	-0.959	-0.707
H17	1.427	-0.439	0.621	2.894	-0.560	-0.527
H18	-0.610	-0.567	0.271	2.452	1.896	-0.630
H19	-0.234	-0.156	0.124	0.729	1.539	-0.849
H20	-0.172	0.003	0.728	0.976	1.903	2.645
H21	-0.569	-0.557	0.211	1.354	3.011	1.282
H22	0.235	-0.240	-0.235	-1.301	1.656	3.069
H23	0.597	-0.438	0.345	-2.356	1.603	1.608
H24	-0.153	0.184	-0.083	-1.841	0.953	-0.451
H25	-0.079	0.658	-0.590	-1.978	-0.464	-2.492
H26	-0.174	-0.209	-0.958	-1.287	-2.860	-2.400
H27	-0.084	0.341	-0.053	-0.587	-3.821	-0.280
H28	0.111	-0.412	-0.387	-0.478	-2.408	1.791

C=CCCC(=O)/C=C(\C)O:

Energy above the relaxed shape: 5.898 eV

atom	Fx (eV/Å)	Fy (eV/Å)	Fz (eV/Å)	x (Å)	y (Å)	z (Å)
C1	5.153	-7.731	4.292	3.794	-0.561	1.859
C2	-6.002	5.060	-4.662	3.042	0.288	1.402
C3	2.148	-1.899	1.134	1.499	0.196	1.299
C4	-1.769	12.052	6.446	0.931	0.054	-0.125
C5	-7.376	0.946	2.483	-0.489	0.058	-0.095
O6	3.705	-0.309	-3.680	-1.255	0.072	0.984
C7	1.716	-1.897	0.565	-1.202	0.196	-1.403
C8	-2.676	3.042	-0.414	-2.494	-0.150	-1.639
C9	21.336	6.344	11.438	-3.742	-0.115	-0.645
O10	-1.930	-1.779	3.275	-2.975	-0.031	-2.959
H11	-0.673	1.528	-0.426	3.574	-1.579	2.319
H12	0.603	0.570	-0.424	4.859	-0.486	1.901
H13	0.108	0.871	0.258	3.495	1.047	0.788
H14	-0.574	0.220	-0.405	1.340	-0.735	1.873
H15	-0.819	0.859	-0.227	1.118	0.948	1.951
H16	-1.024	-1.038	0.670	1.346	0.948	-0.729
H17	5.309	-10.607	-5.647	1.326	-0.640	-0.497
H18	-0.924	0.282	-0.116	-0.442	0.160	-2.208
H19	0.057	-1.806	-2.132	-3.776	0.888	0.007
H20	-1.276	-0.384	-0.233	-3.297	-0.736	0.158
H21	-17.790	-5.514	-9.859	-4.427	-0.319	-1.041
H22	2.700	1.185	-2.332	-2.261	0.300	-3.403

O=C=Cc1ccncc1:

Energy above the relaxed shape: 0.256 eV

atom	Fx (eV/Å)	Fy (eV/Å)	Fz (eV/Å)	x (Å)	y (Å)	z (Å)
O1	0.269	2.121	1.463	1.671	3.167	1.132
C2	-0.746	-3.914	-2.700	1.602	2.249	0.473
C3	0.619	1.897	1.379	1.461	1.148	-0.331
C4	-0.634	0.875	1.261	0.380	0.199	-0.183
C5	0.433	-0.738	-1.138	-0.660	0.419	0.759
C6	-2.086	0.611	2.193	-1.659	-0.533	0.796
N7	0.503	-0.486	-0.644	-1.748	-1.633	0.065
C8	-0.146	1.123	0.787	-0.738	-1.844	-0.793
C9	-0.509	-0.599	-0.138	0.332	-0.958	-0.931
H10	0.218	-0.105	-0.336	2.301	0.977	-0.970
H11	0.050	0.151	0.124	-0.708	1.289	1.387
H12	1.475	-0.066	-1.258	-2.526	-0.407	1.549
H13	0.107	-0.686	-0.510	-0.816	-2.723	-1.377
H14	0.448	-0.185	-0.483	1.112	-1.165	-1.623

CP(C)c1cc([S@](C)=O)on1:

Energy above the relaxed shape: 0.336 eV

atom	Fx (eV/Å)	Fy (eV/Å)	Fz (eV/Å)	x (Å)	y (Å)	z (Å)
C1	0.216	0.516	-0.393	-0.212	-3.061	1.306
P2	0.010	-2.627	4.314	0.149	-1.304	1.791
C3	0.279	0.321	-0.495	-1.490	-0.900	2.585
C4	-0.548	1.586	-2.907	0.067	-0.457	0.345
C5	-0.013	0.127	-0.100	0.059	0.965	0.184
C6	-0.019	-0.017	0.024	0.069	1.118	-1.158
S7	-0.001	0.015	0.011	-0.003	2.617	-2.115
C8	-0.014	0.007	0.001	1.598	2.379	-2.899
O9	-0.005	-0.003	-0.007	0.135	3.710	-1.134
O10	0.111	-0.036	0.001	0.078	-0.060	-1.793
N11	-0.077	0.027	-0.424	0.078	-1.074	-0.810
H12	-0.023	-0.117	-0.045	-1.106	-3.086	0.685
H13	0.055	0.315	0.095	-0.345	-3.711	2.171
H14	-0.067	-0.076	-0.039	0.631	-3.430	0.724
H15	0.282	-0.088	-0.115	-1.658	-1.450	3.511
H16	-0.113	0.033	0.020	-1.498	0.163	2.821
H17	-0.097	0.027	0.048	-2.294	-1.120	1.883
H18	0.006	0.001	0.015	0.054	1.740	0.927
H19	0.012	0.000	0.006	2.357	2.358	-2.122
H20	0.001	-0.003	-0.004	1.746	3.225	-3.564
H21	0.003	-0.005	-0.005	1.575	1.447	-3.461

N#Cc1ccc([C@H]2CC[C@H](S)C2)cc1:

Energy above the relaxed shape: 1.477 eV

atom	Fx (eV/Å)	Fy (eV/Å)	Fz (eV/Å)	x (Å)	y (Å)	z (Å)
N1	23.308	2.716	-8.434	5.710	0.240	-1.680
C2	-23.170	-2.692	8.378	4.757	0.129	-1.335
C3	-0.186	-0.052	0.080	3.414	-0.025	-0.854
C4	0.022	0.103	-0.059	3.052	-1.172	-0.150
C5	-0.024	0.039	-0.018	1.750	-1.313	0.312
C6	0.027	-0.003	-0.004	0.793	-0.325	0.083
C7	-0.026	-0.006	-0.004	-0.622	-0.495	0.563
C8	-0.001	0.012	0.017	-1.184	0.715	1.362
C9	0.016	0.004	-0.018	-2.432	1.183	0.601
C10	-0.003	-0.015	0.015	-2.922	-0.061	-0.133
S11	0.012	0.001	-0.012	-3.749	-1.252	0.973
C12	-0.002	-0.009	0.014	-1.614	-0.692	-0.607
C13	0.006	-0.021	0.006	1.174	0.820	-0.625
C14	0.064	-0.066	0.022	2.468	0.976	-1.091
H15	0.007	-0.011	0.007	3.786	-1.943	0.031
H16	-0.012	-0.022	0.019	1.472	-2.203	0.859
H17	0.002	0.002	-0.001	-0.656	-1.379	1.199
H18	-0.005	-0.011	-0.002	-0.449	1.511	1.464
H19	0.006	0.004	-0.003	-1.455	0.390	2.364
H20	-0.011	-0.005	0.010	-2.159	1.929	-0.151
H21	0.002	0.000	0.002	-3.187	1.626	1.248
H22	-0.007	0.003	-0.007	-3.592	0.165	-0.959
H23	-0.009	0.005	0.005	-4.708	-0.427	1.404
H24	-0.001	0.001	0.000	-1.713	-1.738	-0.899
H25	0.006	0.011	-0.010	-1.267	-0.139	-1.482
H26	-0.018	0.009	0.001	0.449	1.601	-0.813
H27	-0.003	0.005	-0.003	2.755	1.864	-1.636